Calculated reaction enthalpies from bond strengths (gas phase, 298.15 K, bond dissociation enthalpies in kcal/mol, from a machine-learned potential, ±0.6 kcal/mol)

OC(Cc1ccncc1)C(O)c1ccc(F)cc1 + S (hydrogen sulfide) -> SCc1ccncc1 + OCC(O)c1ccc(F)cc1: ΔH 9.5 kcal/mol
  broken: C-C in OC(Cc1ccncc1)C(O)c1ccc(F)cc1 77.9, S-H in S (hydrogen sulfide) 90.9
  formed: C-S in SCc1ccncc1 62.8, C-H in OCC(O)c1ccc(F)cc1 96.5

OCC(O)Cc1ccco1 + ClCl (chlorine) -> OCC(O)C(Cl)c1ccco1 + Cl (hydrogen chloride): ΔH -29.1 kcal/mol
  broken: C-H in OCC(O)Cc1ccco1 86.3, Cl-Cl in ClCl (chlorine) 57.8
  formed: C-Cl in OCC(O)C(Cl)c1ccco1 70.2, H-Cl in Cl (hydrogen chloride) 103.0